Calculated enthalpies of isomers (gas phase, 298.15 K):

C5H8F3N4OP (±0.03 eV):

isomer                         ΔH relative to the lowest isomer listed (eV)
CP(C)n1nc(OC(F)(F)F)nc1N       0.000
C[P@@](COCC(F)(F)F)n1cnnn1     2.106
C[P@@](CC(F)(F)F)c1n[nH]nc1NO  2.651

C6H10S (±0.007 eV):

isomer        ΔH relative to the lowest isomer listed (eV)
CS/C=C\C1CC1  0.000
CS/C=C/C1CC1  0.004

C13H14O (±0.03 eV):

isomer                             ΔH relative to the lowest isomer listed (eV)
CC(=O)[C@@H]1CCC=C1c1ccccc1        0.000
Cc1ccc(CCc2ccco2)cc1               0.171
CC(=O)/C=C/C=C/Cc1ccccc1           0.594
C=C(C)/C=C/C(=O)Cc1ccccc1          0.604
C=C/C=C(/C(=O)CC)c1ccccc1          0.630
Cc1ccc(/C=C/[C@@H]2C[C@H]2C=O)cc1  1.075
CC(=O)CC=C=Cc1ccc(C)cc1            1.144
CC#CCC(=O)CCc1ccccc1               1.288
C#CCCC(=O)CCc1ccccc1               1.416
CC#C/C=C(\O)CCc1ccccc1             1.443
C#C[C@@H]1C[C@@H](Cc2ccccc2)CO1    1.912
C=C(C)[C@@H]1C=C(Oc2ccccc2)C1      1.946

C8H13F3O (±0.01 eV):

isomer                         ΔH relative to the lowest isomer listed (eV)
CO[C@H]1CC[C@@H](C(F)(F)F)CC1  0.000
CO[C@H]1CC[C@H](C(F)(F)F)CC1   0.004

C10H17NO3 (±0.03 eV):

isomer                                     ΔH relative to the lowest isomer listed (eV)
COC(=O)[C@@H]1CC[C@]1(/C=N/O)C(C)C         0.000
O=[N+]([O-])[C@@H]1CCCC[C@@H]2OCCC[C@H]21  0.630

C12H11N (±0.02 eV):

isomer                          ΔH relative to the lowest isomer listed (eV)
C=C/C=C(\C)c1ccc(C#N)cc1        0.000
C=C(/C=C/C#N)Cc1ccccc1          0.104
N#Cc1ccc(/C=C/C2CC2)cc1         0.477
C=C[C@@H]1C[C@H]1c1ccc(C#N)cc1  0.525
CCCC#Cc1ccc(C#N)cc1             0.610
N#CCCC=C=Cc1ccccc1              0.657
CCC#CCc1ccc(C#N)cc1             0.742
N#CCC=C=CCc1ccccc1              0.888
C=C(/C=C/C#CC)c1ccncc1          1.594
C#CCC(=C)/C=C/c1ccncc1          1.757
C#CC/C=C/C(=C)c1ccncc1          1.883
CC#CCC=C=Cc1ccncc1              2.280

C6H14N2 (±0.008 eV):

isomer         ΔH relative to the lowest isomer listed (eV)
CN(C)C/C=C/CN  0.000
CN(C)C/C=C\CN  0.067

C18H24N2S (±0.04 eV):

isomer                                    ΔH relative to the lowest isomer listed (eV)
CC(C)(C)c1ncc(CN[C@@H]2CCCc3ccccc32)s1    0.000
c1cc(CC[C@@]23CCC[C@@H]2CCCCN3)c2sncc2c1  0.185
C(#C[C@@H]1CCNCN1CSc1ccccc1)C1CCCC1       2.454